Geometry of C=CO[C@H](C#N)/C=C/C(=O)OC, C8H9NO3 (computed, isolated molecules, Å, at the energy minimum)

Rotational constants (GHz): 2.447, 0.381, 0.339

21
C8H9NO3
C 3.090 -2.617 2.288
O 2.457 -1.736 -0.101
H -3.566 3.038 -2.623
H 3.114 -2.825 3.351
O -0.671 1.858 -1.400
C 1.717 -1.454 0.807
H -0.108 -0.487 1.579
H -1.184 3.437 -2.522
C 0.140 -0.145 -0.499
H 3.972 -2.059 1.983
C -1.091 0.666 -0.771
H 3.034 -3.538 1.715
C -1.636 2.590 -2.030
O 1.910 -1.832 2.078
H -1.745 0.109 -1.451
C -1.859 0.944 0.459
H -3.430 1.536 -1.558
C -2.945 2.354 -2.067
N -2.449 1.132 1.434
H 0.771 -0.325 -1.360
C 0.479 -0.646 0.686